# Heats of reaction, computed (gas phase, 298.15 K, ±0.6 kcal/mol)

reaction	type	heat of reaction (kcal/mol)
CCC(Cl)C(=O)OC + chlorine, ClCl ⇌ COC(=O)C(Cl)CCCl + hydrogen chloride, Cl	chlorination of a saturated carbon	-28.6
CCC(Cl)C(=O)OC + methane, C ⇌ ethane, CC + COC(=O)C(C)Cl	exchange of groups with methane	3.0
FC(F)C1CN1 + methane, C ⇌ CC1CN1 + FCF	exchange of groups with methane	7.5
FC(F)C1CN1 + chlorine, ClCl ⇌ FC(F)(Cl)C1CN1 + hydrogen chloride, Cl	chlorination of a saturated carbon	-29.2
CN(C)C1CCCC1O ⇌ CN(C)C1CCCC1=O + hydrogen, [H][H]	loss of hydrogen from the alcohol	16.8
CN(C)C1CCCC1O + chlorine, ClCl ⇌ CN(CCl)C1CCCC1O + hydrogen chloride, Cl	chlorination of a saturated carbon	-34.1
C=COCC(=C)P(C)C + hydrogen chloride, Cl ⇌ C=COCC(C)(Cl)P(C)C	addition of hydrogen chloride to the C=C bond	-17.0
C=COCC(=C)P(C)C + 1,3-butadiene, C=CC=C ⇌ C=COCC1(P(C)C)CC=CCC1	Diels-Alder reaction with 1,3-butadiene	-38.4
CCC=CC(C)(C)C + hydrogen bromide, Br ⇌ CCCC(Br)C(C)(C)C	addition of hydrogen bromide to the C=C bond	-16.5
CCC=CC(C)(C)C + water, O ⇌ CCCC(O)C(C)(C)C	addition of water to the C=C bond	-9.1
NCC1CN1 + chlorine, ClCl ⇌ NC(Cl)C1CN1 + hydrogen chloride, Cl	chlorination of a saturated carbon	-34.8
NCC1CN1 + methane, C ⇌ CC1CN1 + methylamine, CN	exchange of groups with methane	5.3
carbamoylbenzene, NC(=O)c1ccccc1 + chlorine, ClCl ⇌ NC(=O)c1ccccc1Cl + hydrogen chloride, Cl	chlorination of the aromatic ring	-26.9
carbamoylbenzene, NC(=O)c1ccccc1 + nitric acid, O[N+](=O)[O-] ⇌ NC(=O)c1ccccc1[N+](=O)[O-] + water, O	nitration of the aromatic ring with nitric acid	-24.2
CCc1cnc(O)nc1 + chlorine, ClCl ⇌ Oc1ncc(CCCl)cn1 + hydrogen chloride, Cl	chlorination of a saturated carbon	-28.3
CCc1cnc(O)nc1 + nitric acid, O[N+](=O)[O-] ⇌ CCc1cnc(O)nc1[N+](=O)[O-] + water, O	nitration of the aromatic ring with nitric acid	-25.9